Distorted molecules: computed positions (Å) and forces (eV/Å, ±0.009); atoms in the order of the SMILES, hydrogens last

C=C[C@H](OC/C=C\C(=C)C)P(C)C:

Energy above the relaxed shape: 8.300 eV

atom x y z Fx Fy Fz
C1 -1.617 0.222 2.516 4.070 -2.430 1.331
C2 -1.436 0.874 1.363 0.759 -0.041 0.167
C3 -0.093 1.073 0.541 -3.139 1.309 6.923
O4 0.755 0.171 1.129 2.437 -1.247 -1.121
C5 0.746 -1.203 0.512 0.383 -1.341 4.012
C6 1.369 -1.274 -0.988 -20.920 -6.447 1.542
C7 0.519 -1.699 -1.965 6.675 2.377 -2.782
C8 -0.790 -2.118 -2.130 0.194 -1.722 -6.501
C9 -1.112 -2.388 -3.582 -2.784 0.513 9.722
C10 -1.662 -2.424 -1.065 -6.234 2.669 1.536
P11 0.264 2.966 0.458 1.652 -3.504 2.385
C12 1.852 2.605 -0.350 -1.029 2.929 -1.196
C13 1.057 2.794 2.140 -1.678 3.115 4.177
H14 -0.627 -0.350 3.041 -2.776 1.700 -1.493
H15 -2.543 -0.049 3.003 -0.197 0.599 -0.214
H16 -2.334 1.297 1.033 -1.169 0.895 -1.174
H17 -0.299 0.868 -0.368 -1.383 -1.844 -6.535
H18 1.587 -1.748 1.320 -2.283 1.350 -2.466
H19 -0.367 -1.708 0.939 3.285 1.399 -2.044
H20 2.142 -0.988 -0.835 16.982 5.946 1.192
H21 1.144 -1.557 -2.995 -1.753 -0.679 1.956
H22 -0.429 -2.317 -4.268 3.461 0.570 -3.753
H23 -2.118 -2.698 -3.680 -0.713 -0.383 -0.843
H24 -1.521 -3.105 -0.264 1.065 -0.886 0.199
H25 -2.709 -2.666 -1.491 1.545 -0.065 0.451
H26 -1.981 -1.437 -0.480 0.930 -1.630 -1.019
H27 2.314 3.595 -0.327 0.227 0.081 -0.990
H28 1.610 2.228 -1.319 0.379 0.111 -0.975
H29 2.560 2.030 0.113 1.116 -2.045 1.562
H30 1.522 3.812 2.352 -0.227 -0.983 -0.297
H31 1.823 2.062 2.517 -1.057 0.210 -1.284
H32 0.170 2.861 3.038 2.177 -0.524 -2.467

O=[N+]([O-])c1ccc([C@H]2CC[C@H]2OC(F)(F)F)cc1:

Energy above the relaxed shape: 0.371 eV

atom x y z Fx Fy Fz
O1 -4.544 -1.095 1.951 0.013 0.004 -0.010
N2 -4.160 -1.051 0.791 -0.034 0.002 0.027
O3 -4.892 -1.091 -0.187 0.006 -0.007 -0.012
C4 -2.717 -0.940 0.557 0.012 -0.004 -0.014
C5 -1.865 -0.844 1.646 0.021 0.009 -0.005
C6 -0.503 -0.738 1.409 -0.022 -0.019 -0.006
C7 0.011 -0.733 0.109 -0.003 0.007 -0.011
C8 1.493 -0.575 -0.077 0.011 0.007 -0.004
C9 2.063 -0.957 -1.467 0.072 0.000 0.041
C10 1.983 0.530 -1.890 5.443 -1.296 2.631
C11 1.937 0.882 -0.409 0.157 -0.026 0.093
O12 1.048 1.949 -0.087 -0.026 0.009 -0.013
C13 1.305 2.579 1.065 0.022 0.002 -0.024
F14 1.410 1.732 2.100 -0.004 0.005 -0.001
F15 2.453 3.267 1.026 -0.010 -0.012 0.004
F16 0.325 3.424 1.312 -0.004 0.000 0.005
C17 -0.880 -0.839 -0.961 -0.021 0.003 0.021
C18 -2.248 -0.941 -0.746 0.027 0.009 0.010
H19 -2.270 -0.853 2.645 0.000 -0.002 0.004
H20 0.176 -0.660 2.246 0.005 0.005 0.012
H21 2.006 -1.005 0.782 0.000 -0.005 0.005
H22 3.091 -1.301 -1.387 -0.017 -0.011 0.005
H23 1.495 -1.676 -2.050 -0.009 0.004 -0.014
H24 1.145 0.738 -2.301 -5.666 1.355 -2.783
H25 2.794 0.950 -2.480 0.065 -0.030 0.065
H26 2.925 1.090 0.000 -0.031 -0.010 -0.001
H27 -0.516 -0.848 -1.978 0.005 0.004 -0.011
H28 -2.945 -1.021 -1.564 -0.012 -0.002 -0.014